## Electron affinities of radicals (computed, gas phase, 298.15 K, from a machine-learned potential, ±0.6 kcal/mol)

radical	anion	electron affinity (kcal/mol)
CC(C)(C)c1cccc(C(=O)[CH]Br)c1	CC(C)(C)c1cccc(C(=O)[CH-]Br)c1	54.6
CC(C)(C)c1cccc(C(=O)[CH]C(N)=O)c1	CC(C)(C)c1cccc(C(=O)[CH-]C(N)=O)c1	68.0
CC(C)(C)c1cccc(C(=O)[CH]C#N)c1	CC(C)(C)c1cccc(C(=O)[CH-]C#N)c1	69.4
CC(C)(C)c1cccc(C(=O)CC([NH])=O)c1	CC(C)(C)c1cccc(C(=O)CC([NH-])=O)c1	75.3
CC(C)(C)c1cccc(C(=O)[CH]C(=O)O)c1	CC(C)(C)c1cccc(C(=O)[CH-]C(=O)O)c1	77.7
CC(C)(C)c1cccc(C(=O)CC([O])=O)c1	CC(C)(C)c1cccc(C(=O)CC(=O)[O-])c1	90.0